Isomers (computed, isolated molecules, 298.15 K, ±0.2 kcal/mol):

**C4H7F2NO**

isomer: relative enthalpy (kcal/mol)
OC[C@@H]1N[C@H]1C(F)F: 0.0
OC[C@@H]1N[C@@H]1C(F)F: 1.1

**C10H18BrN2O4PS**

CO[C@@H](C(C)(C)c1nnco1)S(=O)(=O)[C@H](Br)P(C)C: 0.0
CO[C@@H](C(C)(C)c1nnco1)S(=O)(=O)[C@@H](Br)P(C)C: 0.2

**C7H11NOS**

C=CC[C@@H]1C(=O)N[C@H]1SC: 0.0
C=CC[C@@H]1C(=O)N[C@@H]1SC: 1.6